Effects of one substituent, computed (gas phase, 298.15 K, ±2 kJ/mol)

**Bond dissociation enthalpy**

substituent: molecule, product, bond dissociation enthalpy (kJ/mol)
amino: C#CCC(N)CN, C#CCC([NH])CN + [H], 421.4
isopropyl: C#CCC(N)CC(C)C, C#CCC([NH])CC(C)C + [H], 421.5
cyclopropyl: C#CCC(N)CC1CC1, C#CCC([NH])CC1CC1 + [H], 422.9
ethynyl: C#CCC(N)CC#C, C#CCC([NH])CC#C + [H], 423.3
chloro: C#CCC(N)CCl, C#CCC([NH])CCl + [H], 428.1

**Deprotonation enthalpy**

substituent: molecule, product, deprotonation enthalpy (kJ/mol)
carboxy: CC(C)C(NC(=O)c1ccccc1)C(=O)O, CC(C)C([N-]C(=O)c1ccccc1)C(=O)O, 1391.9
acetyl: CC(=O)C(NC(=O)c1ccccc1)C(C)C, CC(=O)C([N-]C(=O)c1ccccc1)C(C)C, 1440.8
ethynyl: C#CC(NC(=O)c1ccccc1)C(C)C, C#CC([N-]C(=O)c1ccccc1)C(C)C, 1452.3
methoxycarbonyl: COC(=O)C(NC(=O)c1ccccc1)C(C)C, COC(=O)C([N-]C(=O)c1ccccc1)C(C)C, 1460.8
isopropyl: CC(C)C(NC(=O)c1ccccc1)C(C)C, CC(C)C([N-]C(=O)c1ccccc1)C(C)C, 1465.0

**Proton affinity**

substituent: molecule, product, proton affinity (kJ/mol)
fluoro: O=C(O)C1CC(=O)N(F)C1, O=C(O)C1CC(=[OH+])N(F)C1, 845.3
formyl: O=CN1CC(C(=O)O)CC1=O, O=CN1CC(C(=O)O)CC1=[OH+], 850.2
vinyl: C=CN1CC(C(=O)O)CC1=O, C=CN1CC(C(=O)O)CC1=[OH+], 885.7
cyclopropyl: O=C(O)C1CC(=O)N(C2CC2)C1, O=C(O)C1CC(=[OH+])N(C2CC2)C1, 909.6
tert-butyl: CC(C)(C)N1CC(C(=O)O)CC1=O, CC(C)(C)N1CC(C(=O)O)CC1=[OH+], 917.4